**Geometry (computed, isolated molecules, Å, at the energy minimum)**

22
C9H8F3NO
H 0.7910 2.7169 0.5945
C 0.6574 0.0681 -0.0853
F -2.5737 0.1036 -1.8130
F -1.6718 -1.5966 -0.8467
H 0.9482 0.1343 -2.2182
C -0.5052 1.0348 -0.0456
H -1.6973 -0.1549 1.3211
C 2.3505 -1.1684 -1.2428
C 2.2155 -1.3812 1.0168
C -0.1286 2.1779 0.8790
H 0.7039 -0.2633 2.0489
F -3.6294 -0.9336 -0.2449
H 2.8491 -1.4536 -2.1599
N 2.8200 -1.7228 -0.1241
H -0.6213 1.4691 -1.0426
O -0.7508 2.4830 1.8645
H -2.5534 1.1938 0.5961
C -1.8237 0.4108 0.3998
H 2.6095 -1.8335 1.9174
C 1.2863 -0.2740 -1.2755
C -2.4208 -0.5103 -0.6287
C 1.1447 -0.5002 1.0889

Structure: O=C[C@H](CC(F)(F)F)c1ccncc1

16
C5H6F2O3
O 1.1289 -0.4562 2.2648
H 1.4689 1.9124 1.3737
C 0.4500 0.3516 0.1516
F -1.5777 -1.0677 -2.5819
O -0.8994 -1.0871 1.5446
F 0.5072 -1.4642 -2.0472
C 0.7132 1.7898 0.5831
C 0.1226 -0.4810 1.3711
H -1.0298 -1.8850 -0.8561
H 0.8492 -0.9954 3.0160
C -0.7096 -1.1031 -1.5398
H -0.3825 0.9750 -1.7171
H -1.5882 0.5302 -0.5147
H 1.4119 -0.0192 -0.2182
O 0.1502 2.7333 0.0941
C -0.6151 0.2667 -0.9240

Structure: O=C[C@H](CC(F)F)C(=O)O

16
C5H5F5O
C 0.2694 0.2087 0.9108
O 0.2077 -2.2342 -0.4480
H 2.0435 -1.0723 0.7529
C -0.2442 0.1181 -0.5190
H -0.6955 -1.4380 -2.0568
H 0.0984 1.2100 1.3032
C -0.2532 -1.3038 -1.0587
H 0.3822 0.7140 -1.1888
F -2.0645 0.6561 -1.9114
F -1.6747 1.9787 -0.2574
C -1.6357 0.7040 -0.6442
H -0.2493 -0.5085 1.5441
F -2.5184 0.0295 0.1006
F 2.4250 0.7966 0.1874
F 2.1596 0.1998 2.2758
C 1.7497 -0.0588 1.0093

Structure: O=C[C@H](CC(F)F)C(F)(F)F

21
C7H9F3O2
H 0.0788 -1.7039 0.4064
F -0.8304 2.3756 2.7702
C -0.2435 -1.5326 -1.7692
C -0.4299 1.1010 2.6849
C -1.3643 1.3013 -0.6392
F -0.9836 0.4248 3.6725
C -0.2198 1.1196 0.3410
H 1.3072 -3.0536 -1.2767
H 1.9592 -1.5305 -2.0309
H 1.7266 0.2528 0.4672
H -2.3581 0.9929 -0.2753
H -1.0388 -2.2615 -1.7460
C 0.4302 -1.1781 -0.4702
C 1.1562 -2.0065 -1.4875
C 0.8823 0.2358 -0.2228
O -1.1929 1.7648 -1.7364
F 0.8962 1.1088 2.8671
H -0.3652 -0.7469 -2.4997
H 1.2088 0.6931 -1.1592
H 0.1673 2.1127 0.5743
O -0.7862 0.5302 1.5295

Structure: O=C[C@H](CC1CC1)OC(F)(F)F

24
C7H13BO3
H 2.7559 -0.7809 -0.2721
H 0.5853 -1.4029 1.1969
C -1.4417 1.8178 -0.9688
C 1.2903 -2.3611 -0.6388
H 1.2520 1.7561 -0.7210
B -1.4177 0.8342 1.4491
H -0.8721 2.2374 -1.8184
H -3.0691 0.6958 0.4967
O -0.7156 0.5888 2.5923
H 1.3280 1.0137 0.8702
O -2.6176 1.5573 -1.1217
H -1.2562 0.1290 3.2391
H 1.8670 -3.1123 -0.1052
H -0.7783 -1.8492 0.1506
C -0.6572 1.6272 0.2977
O -2.7067 0.4320 1.3553
H 0.8305 -2.8187 -1.5133
C 0.6726 -0.3038 -0.6853
H 0.0535 -0.2736 -1.5879
H 2.4088 -0.9298 -2.0077
C 0.7361 1.0667 -0.0444
H -0.5035 2.6469 0.6808
C 1.9924 -1.0368 -1.0082
C 0.2633 -1.5338 0.1639

Structure: O=C[C@H](CC1CCC1)B(O)O

28
C12H11F3O2
H -0.0487 2.3114 0.5689
C 0.7907 -2.4290 -1.0195
O -0.7140 1.3137 3.7360
H 1.1069 -3.4456 -0.8371
C 1.7999 -2.5865 -3.3003
H -0.3612 1.1946 -1.6966
C -0.1474 1.5482 1.3421
C -2.3240 0.8521 0.2615
C 0.1267 -1.7130 -0.0316
C 1.0401 -1.8329 -2.2498
C -0.2872 -0.4024 -0.2594
H -0.2628 3.2792 4.4100
F 1.4737 -2.1910 -4.5348
C 0.0718 2.5099 3.7269
H 1.1414 2.3490 3.6758
F 3.1235 -2.4100 -3.1728
C -0.9943 0.3886 0.8184
H 0.8179 -0.0726 -3.4559
C 0.6292 -0.5271 -2.4946
H -1.2157 -0.2916 1.6466
H 0.8484 1.1733 1.5814
F 1.5770 -3.9031 -3.2294
C -0.7513 2.1552 2.5747
H -3.0214 0.0423 -0.0159
O -2.6227 2.0088 0.0889
H -0.0692 -2.1758 0.9263
H -1.6935 2.6728 2.4423
C -0.0336 0.1813 -1.5019

Structure: O=C[C@H](C[C@@H]1CO1)c1ccc(C(F)(F)F)cc1